Computed enthalpies of isomers (gas phase, 298.15 K)

**C5H7N3O (±1.7 kJ/mol)**

| isomer | relative enthalpy (kJ/mol) |
| --- | --- |
| Cc1c[nH]c(C(N)=O)n1 | 0 |
| NCc1cnc(O)cn1 | 113 |
| Nc1cnc(CO)cn1 | 114 |

**C8H14N2O3 (±1 kJ/mol)**

| isomer | relative enthalpy (kJ/mol) |
| --- | --- |
| COC(=O)[C@H]1C[C@@H]2OCN[C@@H]2CN1 | 0 |
| COC(=O)[C@H]1C[C@H]2OCN[C@H]2CN1 | 4 |
| COC(=O)[C@H]1C[C@@H]2OCN[C@H]2CN1 | 17 |
| COC(=O)[C@H]1C[C@H]2OCN[C@@H]2CN1 | 17 |

**C9H15N3 (±2 kJ/mol)**

| isomer | relative enthalpy (kJ/mol) |
| --- | --- |
| NCCNc1cccc(CN)c1 | 0 |
| NCC[C@H](CN)c1ccncc1 | 2 |
| CN(C)CNc1cccc(N)c1 | 17 |
| CC(C)(C)C[C@](N)(C#N)CC#N | 17 |
| CN(C)c1cccc(NCN)c1 | 29 |
| C=C[C@H](CC#N)N/C=C\N(C)C | 175 |